Calculated forces (±0.009 eV/Å), one bond to hydrogen stretched or pressed. Atoms in the order of the SMILES, hydrogens last

molecule                   bond    relaxed length (Å)  length (Å)  force on H, away from its neighbour (eV/Å)  energy above the relaxed shape (eV)
CC(C)(C)/C=C\O[Si](C)(C)C  C3–H16  1.093               1.311       -3.873                                      0.519